# Bond dissociation enthalpies, computed (gas phase, 298.15 K, ±2 kJ/mol)

## NCc1cc(C=O)no1

bond: radicals formed | bond dissociation enthalpy (kJ/mol)
C-H: NCc1[c]c(C=O)no1 + [H] | 514
C-C: [CH2]N + O=Cc1c[c]on1 | 439
C-C: NCc1c[c]no1 + [CH]=O | 422
N-H: [NH]Cc1cc(C=O)no1 + [H] | 422
C-H: NCc1cc([C]=O)no1 + [H] | 389
C-H: N[CH]c1cc(C=O)no1 + [H] | 336
C-N: [NH2] + [CH2]c1cc(C=O)no1 | 306

## NCc1cc(C=O)on1

C-H: NCc1[c]c(C=O)on1 + [H] | 512
C-C: [CH2]N + O=Cc1c[c]no1 | 429
C-C: NCc1c[c]on1 + [CH]=O | 427
N-H: [NH]Cc1cc(C=O)on1 + [H] | 421
C-H: NCc1cc([C]=O)on1 + [H] | 386
C-H: N[CH]c1cc(C=O)on1 + [H] | 335
C-N: [NH2] + [CH2]c1cc(C=O)on1 | 321

## NCc1cc(CO)no1

C-H: NCc1[c]c(CO)no1 + [H] | 508
O-H: NCc1cc(C[O])no1 + [H] | 444
C-C: NCc1c[c]no1 + [CH2]O | 437
C-C: [CH2]N + OCc1c[c]on1 | 434
N-H: [NH]Cc1cc(CO)no1 + [H] | 425
C-O: [CH2]c1cc(CN)on1 + [OH] | 351
C-H: NCc1cc([CH]O)no1 + [H] | 347
C-H: N[CH]c1cc(CO)no1 + [H] | 343
C-N: [NH2] + [CH2]c1cc(CO)no1 | 306

## NCc1cc(Cl)on1

C-H: NCc1[c]c(Cl)on1 + [H] | 513
C-C: [CH2]N + Clc1c[c]no1 | 425
N-H: [NH]Cc1cc(Cl)on1 + [H] | 421
C-Cl: NCc1c[c]on1 + [Cl] | 416
C-H: N[CH]c1cc(Cl)on1 + [H] | 337
C-N: [NH2] + [CH2]c1cc(Cl)on1 | 321

## NCc1cc(O)no1

C-H: NCc1[c]c(O)no1 + [H] | 511
C-O: NCc1c[c]no1 + [OH] | 490
C-C: [CH2]N + Oc1c[c]on1 | 434
N-H: [NH]Cc1cc(O)no1 + [H] | 422
O-H: NCc1cc([O])no1 + [H] | 387
C-H: N[CH]c1cc(O)no1 + [H] | 339
C-N: [NH2] + [CH2]c1cc(O)no1 | 306

## NCc1cc(O)on1

C-H: NCc1[c]c(O)on1 + [H] | 512
C-O: NCc1c[c]on1 + [OH] | 495
C-C: [CH2]N + Oc1c[c]no1 | 422
N-H: [NH]Cc1cc(O)on1 + [H] | 421
C-H: N[CH]c1cc(O)on1 + [H] | 338
O-H: NCc1cc([O])on1 + [H] | 325
C-N: [NH2] + [CH2]c1cc(O)on1 | 320

## Nc1cc(Br)no1

C-H: Nc1[c]c(Br)no1 + [H] | 515
C-N: [NH2] + Brc1c[c]on1 | 474
N-H: [NH]c1cc(Br)no1 + [H] | 369
C-Br: Nc1c[c]no1 + [Br] | 347

## Nc1cc(C2CC2)no1

C-H: Nc1[c]c(C2CC2)no1 + [H] | 507
C-C: Nc1c[c]no1 + [CH]1CC1 | 493
C-N: [NH2] + [c]1cc(C2CC2)no1 | 469
C-H: Nc1cc(C2[CH]C2)no1 + [H] | 457
C-H: Nc1cc([C]2CC2)no1 + [H] | 428
N-H: [NH]c1cc(C2CC2)no1 + [H] | 362